# Geometry and vibrations, calculated (isolated molecules, Å, at the energy minimum)

## CSC[C@@H](O)CS(C)(=O)=O, C5H12O3S2

Frequencies (harmonic, cm-1): 39, 56, 76, 108, 136, 181, 197, 228, 233, 260, 296, 335, 360, 466, 473, 486, 509, 554, 695, 726, 764, 816, 844, 874, 960, 978, 984, 991, 1045, 1052, 1126, 1160, 1178, 1243, 1254, 1299, 1318, 1356, 1364, 1371, 1397, 1429, 1444, 1456, 1462, 1468, 1479, 1492, 3033, 3047, 3051, 3064, 3067, 3110, 3129, 3140, 3152, 3170, 3196, 3719
Zero-point energy: 111.4 kcal/mol
Entropy at 298.15 K (vibrations below 60 cm^-1 counted as 60): 464.5 J/(mol K)
Rotational constants (GHz): 2.326, 0.434, 0.425

22
C5H12O3S2
H 0.81 1.40 2.30
H 0.76 1.81 -0.87
C -0.53 -3.36 -0.69
H -0.33 -4.41 -0.53
H 1.23 2.97 1.53
S -0.86 2.16 0.81
O -1.85 1.31 1.40
H -0.70 -0.63 0.22
S 1.01 -2.63 -1.27
H 1.29 -0.44 -2.09
H -1.30 -3.25 -1.45
O 1.29 -0.23 0.61
H -0.41 -0.93 -2.21
C 0.47 -0.93 -1.56
C 0.17 -0.18 -0.26
C -0.13 1.27 -0.55
H -0.90 1.36 -1.32
C 0.44 2.38 1.98
H -0.86 -2.91 0.24
H 1.62 -1.13 0.59
H -0.01 2.92 2.81
O -1.22 3.45 0.31

## C1CC[C@@H]2CC[C@@H]3C[C@H]3CC[C@H]2C1, C13H22

Frequencies (harmonic, cm-1): 73, 104, 150, 201, 227, 258, 285, 315, 326, 369, 372, 411, 418, 446, 466, 511, 537, 589, 754, 772, 788, 825, 842, 866, 873, 885, 898, 921, 942, 960, 981, 985, 1000, 1020, 1048, 1060, 1068, 1084, 1096, 1108, 1118, 1128, 1147, 1150, 1163, 1190, 1221, 1232, 1251, 1263, 1264, 1273, 1281, 1292, 1321, 1324, 1339, 1345, 1355, 1369, 1374, 1380, 1386, 1390, 1400, 1408, 1413, 1460, 1487, 1488, 1490, 1492, 1495, 1496, 1506, 1507, 1524, 2970, 3005, 3006, 3014, 3018, 3019, 3024, 3026, 3034, 3042, 3055, 3060, 3062, 3064, 3065, 3069, 3075, 3080, 3115, 3131, 3154, 3220
Zero-point energy: 205.7 kcal/mol
Entropy at 298.15 K (vibrations below 60 cm^-1 counted as 60): 433.0 J/(mol K)
Rotational constants (GHz): 1.368, 0.589, 0.476

35
C13H22
H -3.88 0.32 1.42
C -2.80 0.44 1.26
C 2.65 1.26 -2.07
H -2.63 1.50 1.08
C 2.27 0.20 -1.07
H -0.21 1.10 2.09
H -2.62 -1.40 0.14
H -0.66 0.85 -0.26
H 1.68 -1.82 0.38
C -2.02 -0.00 2.49
H -2.29 0.62 3.35
H -2.29 -1.03 2.74
H 0.65 -0.35 -3.37
C -0.52 0.06 2.24
C 1.20 0.97 -1.77
C -2.36 -0.35 0.03
C 0.18 0.18 -2.54
H -0.58 0.84 -2.97
H 0.02 -0.30 3.12
C -0.10 -0.76 1.02
C -0.86 -0.22 -0.22
C -0.46 -0.84 -1.58
H 2.40 -0.80 -1.48
H -2.90 0.02 -0.86
H 3.08 0.91 -3.00
H -0.48 -1.78 1.18
H 3.03 2.21 -1.73
C 1.43 -0.93 0.96
H 0.78 1.75 -1.15
H 1.74 -1.16 1.99
C 2.32 0.22 0.43
H 2.00 1.19 0.82
H 3.34 0.05 0.80
H 0.24 -1.66 -1.42
H -1.34 -1.28 -2.05

## C1CC[C@@H]2CC[C@H]3C[C@@H]3CC[C@H]2C1, C13H22

Frequencies (harmonic, cm-1): 82, 109, 178, 188, 233, 259, 284, 320, 333, 368, 379, 406, 417, 450, 461, 513, 533, 609, 757, 770, 803, 818, 849, 855, 877, 887, 893, 911, 947, 955, 978, 984, 1002, 1025, 1044, 1058, 1070, 1083, 1098, 1106, 1116, 1121, 1144, 1148, 1156, 1189, 1221, 1236, 1250, 1253, 1267, 1277, 1283, 1288, 1322, 1323, 1346, 1348, 1357, 1370, 1373, 1382, 1386, 1390, 1394, 1400, 1410, 1457, 1485, 1486, 1490, 1492, 1493, 1494, 1501, 1506, 1519, 2966, 3005, 3007, 3015, 3016, 3017, 3019, 3021, 3032, 3037, 3056, 3058, 3062, 3063, 3066, 3070, 3076, 3079, 3127, 3131, 3166, 3220
Zero-point energy: 205.7 kcal/mol
Entropy at 298.15 K (vibrations below 60 cm^-1 counted as 60): 430.2 J/(mol K)
Rotational constants (GHz): 1.367, 0.599, 0.483

35
C13H22
H 2.29 1.65 -0.37
H -2.24 1.06 3.22
H 2.71 -0.84 -0.35
C 0.68 1.77 1.51
H 0.75 -0.25 0.89
H -2.03 2.31 2.01
C -0.18 1.48 2.73
C -1.19 -1.66 -1.21
C -1.83 0.33 1.23
C 2.24 -0.33 -1.21
H -1.23 1.72 -0.26
H -2.88 0.27 0.94
H 1.98 -3.30 -1.38
H 3.05 -0.06 -1.89
H 0.43 2.75 1.10
C 1.53 0.94 -0.72
C 0.51 0.71 0.41
H 0.56 -2.00 0.05
C -1.42 -0.14 -1.22
H 1.05 1.43 -1.57
H -1.52 -2.06 -2.17
C 1.20 -2.74 -1.87
H 0.16 0.54 3.19
C 0.27 -1.96 -0.99
H 0.79 -0.80 -2.75
C -0.98 0.68 0.00
C 1.25 -1.24 -1.86
H 1.73 1.81 1.80
H 0.81 -3.21 -2.77
H -0.93 0.27 -2.11
H -1.81 -2.14 -0.45
H -0.05 2.26 3.48
C -1.65 1.34 2.35
H -1.54 -0.67 1.59
H -2.49 0.06 -1.36

## CC(=O)O[C@@H]1CCC(=O)[C@H](C(C)(C)C)C1, C12H20O3

Frequencies (harmonic, cm-1): 38, 44, 59, 77, 95, 110, 143, 180, 220, 234, 253, 259, 267, 291, 297, 326, 337, 381, 402, 420, 447, 472, 518, 524, 596, 614, 659, 726, 756, 799, 854, 898, 921, 923, 950, 954, 962, 992, 1005, 1016, 1037, 1049, 1073, 1078, 1084, 1095, 1123, 1147, 1182, 1230, 1246, 1262, 1279, 1284, 1288, 1318, 1327, 1346, 1350, 1388, 1398, 1399, 1404, 1406, 1420, 1430, 1481, 1482, 1486, 1488, 1492, 1497, 1503, 1512, 1514, 1520, 1533, 1771, 1797, 2984, 3026, 3029, 3035, 3036, 3044, 3047, 3066, 3067, 3093, 3098, 3102, 3104, 3112, 3126, 3131, 3140, 3142, 3146, 3183
Zero-point energy: 192.2 kcal/mol
Entropy at 298.15 K (vibrations below 60 cm^-1 counted as 60): 534.5 J/(mol K)
Rotational constants (GHz): 0.963, 0.368, 0.299

35
C12H20O3
C -0.69 -2.50 0.62
H -2.06 -0.33 -4.98
C 1.96 1.78 0.96
C -0.67 0.12 -3.43
H 2.29 1.06 3.51
H 1.40 -0.79 0.46
C 1.03 0.87 1.77
H -1.03 1.09 -5.29
C -0.28 0.22 -0.38
H -0.68 2.20 1.55
O -1.37 -0.47 -2.44
H 2.67 -0.34 2.51
H 1.43 2.34 0.19
C 1.85 0.26 2.91
H 0.31 2.50 2.97
H -2.39 1.18 -4.13
C 0.51 -0.26 0.85
H 2.75 1.20 0.47
O -0.74 -1.29 2.66
C -0.11 1.71 2.34
H -2.38 -1.58 -0.36
O 0.52 0.26 -3.43
H 2.43 2.50 1.63
H 0.28 0.97 -0.92
H 0.34 -1.35 -1.70
H -1.60 -2.83 -1.32
C -0.59 -0.93 -1.32
H -0.79 1.11 2.94
C -1.41 -2.00 -0.64
C -1.59 0.55 -4.54
H 1.24 -0.36 3.56
H -1.30 -3.20 1.18
H -1.23 0.67 -0.06
C -0.33 -1.34 1.52
H 0.24 -3.01 0.32

## COC(=N)CS(C)(=O)=O, C4H9NO3S

Frequencies (harmonic, cm-1): 28, 73, 134, 181, 196, 202, 264, 283, 306, 357, 388, 461, 513, 585, 694, 724, 804, 893, 904, 927, 978, 987, 1033, 1136, 1149, 1187, 1188, 1226, 1264, 1355, 1382, 1401, 1445, 1462, 1466, 1484, 1491, 1508, 1716, 3062, 3063, 3081, 3144, 3155, 3170, 3176, 3178, 3511
Zero-point energy: 89.1 kcal/mol
Entropy at 298.15 K (vibrations below 60 cm^-1 counted as 60): 413.8 J/(mol K)
Rotational constants (GHz): 3.032, 0.834, 0.795

18
C4H9NO3S
O -1.76 -0.78 2.64
O -2.37 -1.17 0.26
C -0.02 -1.93 1.08
H 0.32 -1.91 0.05
H -1.52 0.09 -1.49
N -0.58 0.43 -1.63
C -0.07 0.79 -0.53
H -1.57 1.43 0.88
H 0.00 1.04 1.61
H 1.40 2.02 -2.35
C 1.89 1.32 -1.68
H 2.89 1.67 -1.43
H -0.40 -2.91 1.34
H 0.76 -1.63 1.77
H 1.93 0.35 -2.16
S -1.39 -0.83 1.26
C -0.71 0.76 0.83
O 1.19 1.25 -0.44